Calculated isomers (isolated molecules, 298.15 K)

**C6H9NO5 (±0.02 eV)**

isomer: enthalpy above the lowest of these (eV)
- O=C(/C=C/[N+](=O)[O-])OCCCO: 4.288
- CC(=O)NCOC(=O)OCC=O: 0.616
- COC(=O)COC(=O)CC(N)=O: 0.000

**C5H7NO3 (±0.008 eV)**

- CC(=O)C/C(C=O)=N/O: 0.153
- CC(=O)C/C(C=O)=N\O: 0.000

**C12H18BNO4S2 (±0.013 eV)**

- CS[C@@H]1CCC[C@@H](S(=O)(=O)c2ccc(B(O)O)cn2)C1: 0.021
- CS[C@@H]1CCC[C@H](S(=O)(=O)c2ccc(B(O)O)cn2)C1: 0.000

**C3H4N2O (±0.013 eV)**

- N#C[C@@H]1N[C@H]1O: 0.093
- NC(=O)[C@@H]1C=N1: 0.000

**C10H14O2 (±0.01 eV)**

- C=C/C=C(/COC)C(=O)C(=C)C: 0.022
- C=C/C=C(\COC)C(=O)C(=C)C: 0.000

**C3H9NOSi (±0.007 eV)**

- C/N=C(/[SiH3])CO: 0.229
- C/N=C(\[SiH3])CO: 0.000

**C12H15FN6O2S (±0.014 eV)**

- O=C(O[C@@H]1CCC[C@H]([C@H](F)Cc2nnn[nH]2)C1)c1cnns1: 0.097
- O=C(O[C@@H]1CCC[C@H]([C@@H](F)Cc2nnn[nH]2)C1)c1cnns1: 0.094
- O=C(O[C@@H]1CCC[C@@H]([C@@H](F)Cc2nnn[nH]2)C1)c1cnns1: 0.050
- O=C(O[C@@H]1CCC[C@@H]([C@H](F)Cc2nnn[nH]2)C1)c1cnns1: 0.000

**C11H18N2O3 (±0.03 eV)**

- C=C[C@@H]1C[C@@H]2CCC[C@@H](O)[C@]2([N+](=O)[O-])CN1: 1.799
- CCOc1cc(NO)c(N(C)C)cc1CO: 1.310
- COC(=O)[C@@H]1C[C@@H]2[C@H]3NCO[C@@H]3CCN[C@@H]21: 0.000